Computed vibrations of CN1CN[C@]2(CO)C[C@@H](C(F)(F)F)S[C@@]2([Si](C)(C)C)C1, C12H23F3N2OSSi (isolated molecules, harmonic)

Vibrational wavenumbers, cm⁻¹: 49, 58, 68, 84, 94, 115, 127, 153, 169, 182, 196, 206, 217, 217, 230, 242, 246, 248, 262, 267, 270, 283, 290, 312, 339, 359, 370, 385, 389, 432, 449, 467, 530, 544, 548, 611, 622, 625, 665, 682, 684, 688, 701, 747, 767, 778, 800, 810, 829, 856, 863, 867, 875, 913, 938, 972, 1018, 1032, 1049, 1074, 1085, 1089, 1110, 1123, 1140, 1154, 1168, 1178, 1194, 1213, 1222, 1255, 1260, 1263, 1278, 1279, 1287, 1291, 1309, 1314, 1338, 1375, 1389, 1396, 1401, 1422, 1448, 1456, 1464, 1468, 1469, 1476, 1485, 1487, 1496, 1509, 1511, 1517, 1536, 1548, 2882, 2952, 2960, 3023, 3024, 3025, 3067, 3074, 3075, 3090, 3096, 3104, 3104, 3107, 3112, 3116, 3121, 3122, 3124, 3144, 3157, 3501, 3858
Zero-point energy: 9.615 eV
Entropy at 298.15 K (vibrations below 60 cm^-1 counted as 60): 636.2 J/(mol K)
Rotational constants (GHz): 0.455, 0.241, 0.198